Computed positions (Å), displacements from the relaxed shape (Å), forces (eV/Å, ±0.009) and work on the way back, half of force times distance (eV), distorted molecules. Atoms in the order of the SMILES, hydrogens last

## COC(=O)C/N=C/Br

atom x y z dx dy dz Fx Fy Fz work
C1 0.64 -1.10 -2.33 -0.01 -0.05 0.02 2.92 5.42 -1.27 0.16
O2 1.08 -0.58 -1.08 -0.01 0.00 -0.02 0.26 -0.15 1.25 0.01
C3 0.12 -0.07 -0.28 0.00 0.01 0.02 0.61 -0.27 -0.64 0.01
O4 -1.03 0.03 -0.63 0.00 0.02 0.00 -0.60 0.07 0.04 0.00
C5 0.66 0.32 1.08 0.00 0.01 0.02 0.51 -0.02 -0.54 0.01
N6 -0.11 1.39 1.68 0.01 0.02 0.01 -0.65 -0.05 0.25 0.00
C7 -1.26 1.06 2.07 0.00 0.00 0.00 0.68 0.66 0.07 0.00
Br8 -2.43 2.32 2.85 -0.03 -0.03 0.01 0.08 -0.03 -0.08 0.00
H9 0.23 -0.20 -2.87 0.00 0.03 0.05 0.06 -1.03 0.09 0.01
H10 -0.04 -1.79 -2.26 0.05 0.04 -0.03 -3.57 -3.70 0.60 0.17
H11 1.52 -1.42 -2.86 -0.02 0.02 -0.03 0.24 -0.24 0.03 0.01
H12 0.67 -0.61 1.65 0.02 0.00 -0.02 0.00 0.14 0.18 0.00
H13 1.69 0.67 0.96 0.00 0.04 0.00 -0.18 -0.21 0.06 0.00
H14 -1.67 0.08 2.04 0.05 0.01 0.00 -0.36 -0.59 -0.05 0.01

Sum of the work: 0.40 eV. Energy above the relaxed shape: 0.36 eV

## C=C/C=N\C[C@@H]1CO1

atom x y z dx dy dz Fx Fy Fz work
C1 0.73 1.81 2.32 0.01 0.02 0.02 -0.44 -0.34 -0.69 0.01
C2 0.56 1.23 1.12 -0.02 0.02 0.01 1.89 -0.75 -0.26 0.03
C3 -0.75 1.07 0.51 0.00 -0.01 0.01 -0.66 0.13 -0.44 0.00
N4 -1.13 0.63 -0.64 -0.05 0.00 0.00 1.38 -0.17 0.27 0.03
C5 -0.06 0.12 -1.52 -0.02 -0.02 0.01 0.24 1.50 -0.31 0.02
C6 0.23 -1.32 -1.34 0.00 0.01 -0.01 -0.39 -1.74 0.97 0.01
C7 -0.69 -2.23 -0.59 0.00 -0.02 0.02 1.90 0.43 -0.97 0.01
O8 0.53 -1.76 0.00 0.00 -0.01 0.00 -0.15 0.37 -0.19 0.00
H9 1.71 1.91 2.76 0.02 0.02 -0.01 -0.06 0.01 0.07 0.00
H10 -0.15 2.15 2.86 -0.01 -0.03 0.02 0.11 0.17 0.11 0.00
H11 1.44 0.78 0.61 0.00 -0.02 0.02 -0.87 0.61 0.48 0.00
H12 -1.53 1.45 1.14 0.04 0.02 0.01 -0.63 0.13 0.26 0.01
H13 -0.40 0.28 -2.56 -0.01 0.00 0.00 0.08 -0.12 0.32 0.00
H14 0.92 0.67 -1.44 0.02 -0.02 0.00 -1.01 -0.31 0.06 0.01
H15 0.89 -1.76 -2.07 0.02 0.01 0.01 -0.03 0.01 -0.15 0.00
H16 -0.70 -3.27 -0.80 0.00 0.00 0.05 -0.07 -0.45 -0.21 0.01
H17 -1.56 -1.79 -0.21 0.03 0.00 -0.02 -1.28 0.54 0.67 0.03

Sum of the work: 0.18 eV. Energy above the relaxed shape: 0.20 eV